# Computed bond lengths and angles (gas phase, atoms numbered as in the SMILES, hydrogens last)

## C=C[C@H](CCO)C[C@@H](C=C)N(C)C

bond	length (Å)
C1=C2	1.332
C2-C3	1.500
C3-C4	1.533
C4-C5	1.519
C5-O6	1.421
C3-C7	1.532
C7-C8	1.529
C8-C9	1.506
C9=C10	1.332
C8-N11	1.469
N11-C12	1.451
N11-C13	1.452
C1-H14	1.082
C1-H15	1.081
C2-H16	1.088
C3-H17	1.093
C4-H18	1.091
C4-H19	1.096
C5-H20	1.090
C5-H21	1.093
O6-H22	0.959
C7-H23	1.092
C7-H24	1.094
C8-H25	1.093
C9-H26	1.086
C10-H27	1.081
C10-H28	1.083
C12-H29	1.099
C12-H30	1.089
C12-H31	1.090
C13-H32	1.099
C13-H33	1.089
C13-H34	1.089

angle	value (degrees)
C1-C2-C3	124.7
C2-C3-C4	109.8
C2-C3-C7	110.1
C4-C3-C7	111.7
C3-C4-C5	113.6
C4-C5-O6	112.4
C3-C7-C8	113.6
C7-C8-C9	110.3
C7-C8-N11	111.1
C9-C8-N11	114.1
C8-C9-C10	123.9
C8-N11-C12	111.6
C8-N11-C13	114.4
C12-N11-C13	110.6

## CC(C)(C)N1CC[C@H](C(N)=O)C1

bond	length (Å)
C1-C2	1.526
C2-C3	1.527
C2-C4	1.532
C2-N5	1.477
N5-C6	1.465
C6-C7	1.535
C7-C8	1.551
C8-C9	1.519
C9-N10	1.357
C9=O11	1.218
C8-C12	1.531
C12-N5	1.463
C1-H13	1.089
C1-H14	1.090
C1-H15	1.089
C3-H16	1.090
C3-H17	1.090
C3-H18	1.089
C4-H19	1.090
C4-H20	1.090
C4-H21	1.089
C6-H22	1.087
C6-H23	1.098
C7-H24	1.088
C7-H25	1.087
C8-H26	1.086
N10-H27	1.003
N10-H28	1.009
C12-H29	1.088
C12-H30	1.099

angle	value (degrees)
C1-C2-C3	108.5
C1-C2-C4	109.3
C1-C2-N5	108.1
C3-C2-C4	109.1
C3-C2-N5	108.2
C4-C2-N5	113.5
C2-N5-C6	116.7
C2-N5-C12	116.7
C6-N5-C12	103.6
N5-C6-C7	104.0
C6-C7-C8	104.9
C7-C8-C9	111.4
C7-C8-C12	103.0
C9-C8-C12	112.7

## COC(=O)c1ccc([SiH3])[nH]1

bond	length (Å)
C1-O2	1.432
O2-C3	1.338
C3=O4	1.211
C3-C5	1.458
C5:C6	1.381
C6:C7	1.410
C7:C8	1.391
C8-Si9	1.851
C8:N10	1.368
N10:C5	1.364
C1-H11	1.087
C1-H12	1.083
C1-H13	1.087
C6-H14	1.075
C7-H15	1.077
Si9-H16	1.476
Si9-H17	1.472
Si9-H18	1.476
N10-H19	1.006

angle	value (degrees)
C1-O2-C3	114.2
O2-C3-O4	124.1
O2-C3-C5	112.5
O4-C3-C5	123.4
C3-C5-C6	133.3
C3-C5-N10	118.6
C6-C5-N10	108.1
C5-C6-C7	106.6
C6-C7-C8	108.4
C7-C8-Si9	128.5
C7-C8-N10	106.4
Si9-C8-N10	125.2
C8-N10-C5	110.5

## CC(=O)N[C@H](C[C@@]12CCCC[C@H]1C2)n1cnnc1F

bond	length (Å)
C1-C2	1.505
C2=O3	1.217
C2-N4	1.367
N4-C5	1.435
C5-C6	1.526
C6-C7	1.521
C7-C8	1.512
C8-C9	1.560
C9-C10	1.560
C10-C11	1.560
C11-C12	1.503
C12-C13	1.506
C5-N14	1.461
N14:C15	1.370
C15:N16	1.303
N16:N17	1.394
N17:C18	1.288
C18-F19	1.317
C12-C7	1.503
C18:N14	1.357
C13-C7	1.523
C1-H20	1.088
C1-H21	1.089
C1-H22	1.086
N4-H23	1.004
C5-H24	1.089
C6-H25	1.090
C6-H26	1.090
C8-H27	1.090
C8-H28	1.093
C9-H29	1.091
C9-H30	1.091
C10-H31	1.091
C10-H32	1.093
C11-H33	1.089
C11-H34	1.090
C12-H35	1.087
C13-H36	1.082
C13-H37	1.082
C15-H38	1.076

angle	value (degrees)
C1-C2-O3	123.0
C1-C2-N4	115.8
O3-C2-N4	121.2
C2-N4-C5	119.8
N4-C5-C6	112.2
N4-C5-N14	111.2
C6-C5-N14	111.0
C5-C6-C7	111.5
C6-C7-C8	113.7
C6-C7-C12	116.3
C6-C7-C13	111.0
C8-C7-C12	106.3
C8-C7-C13	134.3
C12-C7-C13	59.7

## C=C[C@H](C#N)N/C=C/C

bond	length (Å)
C1=C2	1.330
C2-C3	1.506
C3-C4	1.482
C4#N5	1.156
C3-N6	1.445
N6-C7	1.401
C7=C8	1.336
C8-C9	1.497
C1-H10	1.080
C1-H11	1.082
C2-H12	1.082
C3-H13	1.093
N6-H14	1.009
C7-H15	1.083
C8-H16	1.083
C9-H17	1.089
C9-H18	1.090
C9-H19	1.091

angle	value (degrees)
C1-C2-C3	125.2
C2-C3-C4	111.4
C2-C3-N6	109.4
C4-C3-N6	113.0
C3-C4-N5	178.4
C3-N6-C7	119.0
N6-C7-C8	127.1
C7-C8-C9	122.6

## C=C[C@H](C#N)N/C=C\C

bond	length (Å)
C1=C2	1.330
C2-C3	1.504
C3-C4	1.481
C4#N5	1.157
C3-N6	1.453
N6-C7	1.402
C7=C8	1.336
C8-C9	1.497
C1-H10	1.082
C1-H11	1.080
C2-H12	1.082
C3-H13	1.093
N6-H14	1.010
C7-H15	1.083
C8-H16	1.081
C9-H17	1.089
C9-H18	1.090
C9-H19	1.091

angle	value (degrees)
C1-C2-C3	125.1
C2-C3-C4	111.7
C2-C3-N6	109.7
C4-C3-N6	112.4
C3-C4-N5	177.7
C3-N6-C7	116.2
N6-C7-C8	126.1
C7-C8-C9	125.7